Relaxed molecules, calculated positions (Å). Atoms in the order of the SMILES, hydrogens last

atom x y z
C1 -1.997 2.273 0.781
C2 -0.749 2.499 0.371
O3 0.262 1.604 0.219
C4 -0.003 0.258 0.571
C5 1.308 -0.459 0.700
C6 2.496 0.104 0.518
C7 3.772 -0.658 0.629
F8 4.594 -0.049 1.531
F9 3.562 -1.924 1.071
C10 -0.884 -0.429 -0.437
C11 -1.909 -1.299 -0.196
C12 -2.482 -1.817 -1.391
C13 -1.874 -1.322 -2.508
S14 -0.607 -0.238 -2.120
H15 -2.383 1.296 1.019
H16 -2.663 3.117 0.857
H17 -0.404 3.487 0.107
H18 -0.517 0.228 1.540
H19 1.232 -1.511 0.945
H20 2.592 1.149 0.262
H21 4.318 -0.724 -0.312
H22 -2.245 -1.553 0.799
H23 -3.308 -2.509 -1.418
H24 -2.112 -1.524 -3.538

Bonds of each atom but hydrogen, with their lengths:
C1: C2 1.333, H15 1.077, H16 1.078
C2: C1 1.333, O3 1.359, H17 1.079
O3: C2 1.359, C4 1.416
C4: O3 1.416, C5 1.500, C10 1.505, H18 1.097
C5: C4 1.500, C6 1.327, H19 1.083
C6: C5 1.327, C7 1.490, H20 1.080
C7: C6 1.490, F8 1.364, F9 1.357, H21 1.090
F8: C7 1.364
F9: C7 1.357
C10: C4 1.505, C11 1.366, S14 1.716
C11: C10 1.366, C12 1.423, H22 1.080
C12: C11 1.423, C13 1.365, H23 1.078
C13: C12 1.365, S14 1.712, H24 1.076
S14: C10 1.716, C13 1.712

Double bonds: C1=C2, C5=C6
Aromatic bonds: C10:C11, C10:S14, C11:C12, C12:C13, C13:S14

SMILES: C=CO[C@H](/C=C/C(F)F)c1cccs1

---

atom x y z
O1 -0.008 -2.321 -0.253
C2 0.659 -2.228 -1.254
O3 1.029 -3.301 -1.967
C4 1.210 -0.955 -1.865
C5 0.551 0.266 -1.300
C6 -0.216 1.123 -2.078
C7 -0.921 2.163 -1.476
C8 -0.926 2.309 -0.095
C9 -0.167 1.431 0.670
O10 -0.283 1.495 2.044
P11 -0.154 0.126 2.883
O12 1.201 -0.333 3.109
O13 -0.935 0.505 4.187
O14 -1.124 -0.873 2.149
C15 0.628 0.469 0.073
H16 0.678 -4.076 -1.509
H17 2.284 -0.965 -1.663
H18 1.094 -1.021 -2.946
H19 -0.279 0.974 -3.148
H20 -1.508 2.838 -2.083
H21 -1.521 3.065 0.394
H22 -1.821 0.839 4.026
H23 -0.720 -1.363 1.414
H24 1.252 -0.166 0.688

Bonds of each atom but hydrogen, with their lengths:
O1: C2 1.206
C2: O1 1.206, O3 1.340, C4 1.516
O3: C2 1.340, H16 0.966
C4: C2 1.516, C5 1.498, H17 1.093, H18 1.089
C5: C4 1.498, C6 1.389, C15 1.390
C6: C5 1.389, C7 1.393, H19 1.082
C7: C6 1.393, C8 1.389, H20 1.081
C8: C7 1.389, C9 1.390, H21 1.079
C9: C8 1.390, O10 1.380, C15 1.383
O10: C9 1.380, P11 1.611
P11: O10 1.611, O12 1.448, O13 1.567, O14 1.574
O12: P11 1.448
O13: P11 1.567, H22 0.960
O14: P11 1.574, H23 0.971
C15: C5 1.390, C9 1.383, H24 1.082

Double bonds: O1=C2, P11=O12
Aromatic bonds: C5:C6, C5:C15, C6:C7, C7:C8, C8:C9, C9:C15

SMILES: O=C(O)Cc1cccc(OP(=O)(O)O)c1